## Electron affinities of radicals, calculated (gas phase, 298.15 K, ±0.5 kcal/mol)

radical,anion,electron affinity (kcal/mol)
COc1nccc(C[O])n1,COc1nccc(C[O-])n1,56.3